Computed isomers (gas phase, 298.15 K)

C9H17N (±0.8 kJ/mol):

| isomer | enthalpy above the lowest of these (kJ/mol) |
| --- | --- |
| CN(C)C/C=C\CC1CC1 | 6 |
| CN(C)C/C=C/CC1CC1 | 0 |

C10H16O2 (±2 kJ/mol):

| isomer | enthalpy above the lowest of these (kJ/mol) |
| --- | --- |
| C=CC/C=C\O[C@@H](C=C)COC | 288 |
| C=CC[C@@H]1CC[C@H](CC(=O)O)C1 | 0 |
| C=C(CCO)CO/C=C\C1CC1 | 260 |
| O=C(/C=C\CCO)CC1CCC1 | 157 |
| C=C(COC)CO/C=C\C1CC1 | 311 |

C6H11N (±1.4 kJ/mol):

| isomer | enthalpy above the lowest of these (kJ/mol) |
| --- | --- |
| CC(=N)C1CCC1 | 0 |
| CC(=N)CC1CC1 | 12 |
| N=CCC1CCC1 | 22 |
| C#CC[C@@H](N)CC | 64 |
| C=CC[C@@H](N)C=C | 25 |